Conformers of C=C[C@@H](OC)S/C=C/C(F)(F)F, calculated (isolated molecules, atoms numbered as in the SMILES, hydrogens last, machine-learned potential, ±0.004 eV)

| conformer | shape | ΔE (eV) |
| --- | --- | --- |
| 1 | C1-C2-C3-O4 -4°; C2-C3-O4-C5 -168°; C2-C3-S6-C7 -62°; C3-S6-C7-C8 174°; C7-C8-C9-F10 -121° | 0.000 |
| 2 | C1-C2-C3-O4 125°; C2-C3-O4-C5 -168°; C2-C3-S6-C7 -67°; C3-S6-C7-C8 165°; C7-C8-C9-F10 -117° | 0.066 |
| 3 | C1-C2-C3-O4 -135°; C2-C3-O4-C5 59°; C2-C3-S6-C7 177°; C3-S6-C7-C8 -172°; C7-C8-C9-F10 119° | 0.107 |
| 4 | C1-C2-C3-O4 110°; C2-C3-O4-C5 52°; C2-C3-S6-C7 180°; C3-S6-C7-C8 -173°; C7-C8-C9-F10 119° | 0.115 |
| 5 | C1-C2-C3-O4 15°; C2-C3-O4-C5 71°; C2-C3-S6-C7 174°; C3-S6-C7-C8 -178°; C7-C8-C9-F10 121° | 0.121 |